## Computed geometry (isolated molecules, Å, at the energy minimum)

46
C16H25N3O2
H 1.274 -1.973 -3.545
N -0.851 0.155 0.106
C 2.219 0.262 -2.017
H 3.168 0.784 -1.871
N -2.680 0.026 1.541
H -0.441 -0.620 0.602
C 1.491 2.298 -0.706
C -0.516 -0.631 -2.185
H 2.548 2.392 -0.436
H 1.537 0.284 -0.015
H 0.729 -0.760 4.494
C -2.159 0.432 0.333
O -1.892 -0.885 -2.309
O -2.869 1.036 -0.469
H -3.619 -2.177 2.631
N 0.117 -1.875 -1.771
C 1.376 -2.127 -2.460
C -0.222 -1.076 4.089
C -0.240 0.481 -1.172
H 0.221 3.100 -2.282
H 1.490 4.188 -1.747
H 1.643 -3.171 -2.301
H -3.686 0.054 1.546
C -2.043 -0.727 2.548
H -2.582 -3.473 4.459
C -0.818 -0.325 3.082
H -0.122 -0.316 -3.163
C -0.850 -2.210 4.591
C -2.672 -1.865 3.051
H -0.349 0.577 2.718
C -2.083 -2.595 4.075
H 0.951 3.884 0.653
H 1.890 2.825 -2.787
H 0.838 2.273 1.367
C 1.256 0.791 -0.945
H -0.547 -2.611 -1.972
C 0.671 2.849 0.456
H -0.387 -2.785 5.380
H -2.390 -0.152 -1.918
H 3.394 -1.462 -2.525
H -0.751 1.373 -1.536
C 1.262 3.143 -1.956
H 2.711 -1.510 -0.906
H -0.397 2.831 0.239
C 2.496 -1.241 -1.943
H 1.884 0.530 -3.021
SMILES: CC(C)[C@@H]1CCCN[C@@H](O)[C@H]1NC(=O)Nc1ccccc1